## Electron affinities of radicals, computed (gas phase, 298.15 K, ±0.02 eV)

radical: anion, electron affinity (eV)
- N#C[CH]C1CN1Cc1ccccc1: N#C[CH-]C1CN1Cc1ccccc1, 1.690
- N#C[CH]N1CC1Br: N#C[CH-]N1CC1Br, 1.732
- N#C[CH]N1CC1C(N)=O: N#C[CH-]N1CC1C(N)=O, 1.685
- N#CCN1C[C]1C(N)=O: N#CCN1C[C-]1C(N)=O, 1.982
- N#CCN1CC1C([NH])=O: N#CCN1CC1C([NH-])=O, 3.496
- N#C[CH]N1CC1[SiH3]: N#C[CH-]N1CC1[SiH3], 1.450
- N#Cc1ccc(C2CN2C([NH])=O)cc1: N#Cc1ccc(C2CN2C([NH-])=O)cc1, 3.314
- [NH]C(=O)N1CC1: [NH-]C(=O)N1CC1, 2.751
- [NH]C(=O)N1CC1c1cccs1: [NH-]C(=O)N1CC1c1cccs1, 3.056
- [NH]CN1CC1: [NH-]CN1CC1, 1.016
- [NH]N1CC1: [NH-]N1CC1, 0.466
- [NH]N1CC1Cc1ccccc1: [NH-]N1CC1Cc1ccccc1, 0.767